**Conformers (calculated, gas phase, atoms numbered as in the SMILES, hydrogens last, ±0.1 kcal/mol)**

**O=C(O)CC(=O)/C=C/[C@H](O)C1CCC1**

conformer: shape | ΔE (kcal/mol)
1: O1-C2-O3-H15 179°; O1-C2-C4-C5 -177°; C2-C4-C5-O6 -2°; C4-C5-C7-C8 -178°; C7-C8-C9-O10 4°; hydrogen bond O3-H···O6 1.71 Å | 0.00
2: O1-C2-O3-H15 179°; O1-C2-C4-C5 -179°; C2-C4-C5-O6 -1°; C4-C5-C7-C8 -178°; C7-C8-C9-O10 6°; hydrogen bond O3-H···O6 1.71 Å | 0.40
3: O1-C2-O3-H15 179°; O1-C2-C4-C5 -176°; C2-C4-C5-O6 -4°; C4-C5-C7-C8 -176°; C7-C8-C9-O10 9°; hydrogen bond O3-H···O6 1.71 Å | 0.73
4: O1-C2-O3-H15 180°; O1-C2-C4-C5 -180°; C2-C4-C5-O6 0°; C4-C5-C7-C8 0°; C7-C8-C9-O10 7°; hydrogen bond O3-H···O6 1.70 Å | 0.79
5: O1-C2-O3-H15 180°; O1-C2-C4-C5 -179°; C2-C4-C5-O6 0°; C4-C5-C7-C8 2°; C7-C8-C9-O10 -125°; hydrogen bond O3-H···O6 1.71 Å | 1.54

**O=C(O)CC(=O)/C=C\[C@H](O)Oc1ccccc1**

1: O1-C2-O3-H18 1°; O1-C2-C4-C5 1°; C2-C4-C5-O6 -116°; C4-C5-C7-C8 -166°; C7-C8-C9-O10 -75°; hydrogen bond O10-H···O6 2.02 Å | 0.00
2: O1-C2-O3-H18 1°; O1-C2-C4-C5 1°; C2-C4-C5-O6 -117°; C4-C5-C7-C8 -168°; C7-C8-C9-O10 -74°; hydrogen bond O10-H···O6 2.01 Å | 0.01
3: O1-C2-O3-H18 1°; O1-C2-C4-C5 5°; C2-C4-C5-O6 -113°; C4-C5-C7-C8 -163°; C7-C8-C9-O10 -76°; hydrogen bond O10-H···O6 2.03 Å | 0.02
4: O1-C2-O3-H18 -1°; O1-C2-C4-C5 134°; C2-C4-C5-O6 -91°; C4-C5-C7-C8 151°; C7-C8-C9-O10 62°; hydrogen bond O10-H···O6 1.82 Å | 0.44
5: O1-C2-O3-H18 178°; O1-C2-C4-C5 -175°; C2-C4-C5-O6 -4°; C4-C5-C7-C8 176°; C7-C8-C9-O10 -154°; hydrogen bond O3-H···O6 1.72 Å | 1.64